**Calculated geometry and vibrations (isolated molecules, Å, at the energy minimum)**

**CCc1nccnc1C(=O)Nc1cnnnc1C#N, C11H9N7O**

28
C11H9N7O
C -1.88 -2.38 -1.89
C -1.98 -2.29 -0.37
C -0.62 -2.20 0.26
N -0.09 -3.36 0.67
C 1.12 -3.34 1.22
C 1.84 -2.17 1.38
N 1.34 -1.01 0.98
C 0.12 -1.01 0.42
C -0.37 0.34 -0.02
O -1.43 0.53 -0.59
N 0.52 1.34 0.30
C 0.37 2.68 0.03
C -0.72 3.29 -0.59
N -0.75 4.60 -0.81
N 0.25 5.39 -0.44
N 1.31 4.89 0.15
C 1.38 3.57 0.38
C 2.57 3.09 1.04
N 3.48 2.59 1.55
H -1.42 -1.48 -2.30
H -2.87 -2.48 -2.33
H -1.28 -3.24 -2.18
H -2.44 -3.20 0.02
H -2.59 -1.43 -0.09
H 1.53 -4.29 1.54
H 2.82 -2.16 1.83
H 1.36 1.02 0.76
H -1.57 2.72 -0.92

Vibrational wavenumbers, cm⁻¹: 22, 37, 62, 69, 96, 97, 126, 136, 176, 213, 223, 228, 272, 315, 346, 364, 406, 448, 458, 494, 508, 550, 579, 605, 618, 641, 677, 734, 750, 765, 799, 802, 838, 848, 887, 887, 922, 964, 978, 995, 999, 1049, 1083, 1087, 1107, 1125, 1198, 1206, 1222, 1261, 1273, 1296, 1308, 1365, 1371, 1400, 1408, 1442, 1476, 1489, 1508, 1513, 1518, 1578, 1591, 1602, 1609, 1766, 2284, 3046, 3081, 3122, 3133, 3149, 3186, 3205, 3259, 3482
Zero-point energy: 531 kJ/mol
Entropy at 298.15 K (vibrations below 60 cm^-1 counted as 60): 541.8 J/(mol K)
Rotational constants (GHz): 0.739, 0.229, 0.178

**CCc1nccnc1NC(=O)Nc1nccnc1C(=O)OC, C13H14N6O3**

36
C13H14N6O3
C 0.87 -2.78 -2.66
C 1.50 -3.07 -1.30
C 2.65 -2.14 -1.04
N 3.87 -2.61 -1.29
C 4.90 -1.76 -1.20
C 4.71 -0.42 -0.90
N 3.50 0.07 -0.62
C 2.49 -0.79 -0.67
N 1.22 -0.23 -0.40
C 0.46 -0.65 0.66
O 0.67 -1.65 1.31
N -0.66 0.14 0.96
C -1.08 1.35 0.49
N -0.36 1.98 -0.44
C -0.79 3.15 -0.88
C -1.96 3.73 -0.41
N -2.69 3.13 0.53
C -2.27 1.95 0.98
C -3.10 1.30 2.05
O -2.82 0.24 2.56
O -4.16 2.02 2.38
C -4.97 1.42 3.40
H 0.48 -1.76 -2.71
H 1.60 -2.91 -3.46
H 0.04 -3.46 -2.85
H 1.90 -4.08 -1.27
H 0.76 -2.98 -0.51
H 5.88 -2.15 -1.39
H 5.54 0.28 -0.87
H 1.08 0.73 -0.68
H -1.23 -0.25 1.70
H -0.19 3.64 -1.64
H -2.31 4.68 -0.78
H -5.77 2.13 3.58
H -4.38 1.28 4.31
H -5.36 0.47 3.07

Vibrational wavenumbers, cm⁻¹: 18, 27, 39, 54, 58, 90, 103, 107, 118, 141, 161, 170, 175, 217, 225, 240, 286, 330, 344, 365, 388, 396, 451, 460, 509, 523, 554, 561, 591, 602, 634, 685, 706, 743, 748, 754, 780, 791, 797, 832, 834, 857, 871, 874, 915, 934, 982, 987, 991, 1003, 1037, 1056, 1088, 1102, 1109, 1138, 1185, 1186, 1197, 1204, 1223, 1254, 1268, 1281, 1297, 1315, 1338, 1356, 1367, 1404, 1408, 1454, 1481, 1484, 1498, 1499, 1503, 1506, 1507, 1517, 1534, 1566, 1586, 1599, 1623, 1628, 1749, 1780, 3038, 3070, 3081, 3111, 3121, 3145, 3154, 3182, 3186, 3189, 3200, 3208, 3460, 3496
Zero-point energy: 730 kJ/mol
Entropy at 298.15 K (vibrations below 60 cm^-1 counted as 60): 611.3 J/(mol K)
Rotational constants (GHz): 0.614, 0.137, 0.124

**CCc1nccnc1NCN(C)c1cccc2ccccc12, C18H20N4**

42
C18H20N4
C 2.76 -0.23 2.69
C 1.70 0.88 2.69
C 0.38 0.40 3.22
N 0.07 0.71 4.47
C -1.11 0.27 4.95
C -1.97 -0.46 4.16
N -1.68 -0.79 2.90
C -0.52 -0.37 2.42
N -0.16 -0.73 1.15
C -1.11 -1.20 0.16
N -1.67 -0.14 -0.69
C -2.52 0.77 0.07
C -0.69 0.48 -1.50
C -0.22 1.75 -1.26
C 0.80 2.31 -2.06
C 1.36 1.60 -3.08
C 0.89 0.29 -3.38
C 1.43 -0.46 -4.46
C 0.92 -1.69 -4.78
C -0.16 -2.22 -4.05
C -0.69 -1.52 -2.99
C -0.17 -0.26 -2.61
H 2.45 -1.08 2.09
H 2.93 -0.58 3.71
H 3.70 0.14 2.29
H 1.58 1.28 1.68
H 2.02 1.70 3.33
H -1.35 0.53 5.97
H -2.92 -0.80 4.55
H 0.66 -0.28 0.78
H -0.61 -1.91 -0.48
H -1.93 -1.68 0.69
H -3.32 0.19 0.53
H -1.99 1.31 0.86
H -2.96 1.50 -0.62
H -0.62 2.33 -0.44
H 1.14 3.32 -1.85
H 2.16 2.02 -3.69
H 2.24 -0.03 -5.03
H 1.34 -2.25 -5.60
H -0.58 -3.18 -4.33
H -1.55 -1.91 -2.45

Vibrational wavenumbers, cm⁻¹: 20, 26, 31, 67, 82, 102, 115, 146, 177, 179, 184, 216, 237, 280, 308, 337, 339, 355, 384, 428, 453, 461, 476, 488, 496, 508, 537, 564, 570, 587, 598, 614, 625, 684, 700, 748, 761, 790, 799, 802, 816, 818, 852, 852, 883, 890, 907, 945, 971, 977, 986, 990, 1004, 1032, 1036, 1053, 1056, 1082, 1088, 1092, 1111, 1155, 1159, 1162, 1172, 1185, 1209, 1220, 1223, 1235, 1266, 1272, 1292, 1304, 1353, 1360, 1372, 1373, 1406, 1409, 1415, 1429, 1434, 1460, 1473, 1485, 1491, 1494, 1497, 1502, 1508, 1518, 1526, 1547, 1551, 1599, 1625, 1627, 1636, 1670, 2989, 3019, 3042, 3091, 3100, 3102, 3122, 3126, 3140, 3163, 3175, 3178, 3179, 3187, 3194, 3201, 3203, 3208, 3212, 3627
Zero-point energy: 925 kJ/mol
Entropy at 298.15 K (vibrations below 60 cm^-1 counted as 60): 585.0 J/(mol K)
Rotational constants (GHz): 0.578, 0.163, 0.152